Calculated conformers of O=S(=O)(C[C@]12CCC[C@H]1CCC2)c1ccccn1 (isolated molecules, atoms numbered as in the SMILES, hydrogens last, ±0.004 eV)

| conformer | shape | ΔE (eV) |
| --- | --- | --- |
| 1 | O1-S2-C4-C5 -163°; S2-C4-C5-C6 -63°; O1-S2-C13-C14 106° | 0.000 |
| 2 | O1-S2-C4-C5 -59°; S2-C4-C5-C6 -53°; O1-S2-C13-C14 17° | 0.024 |
| 3 | O1-S2-C4-C5 83°; S2-C4-C5-C6 -179°; O1-S2-C13-C14 -15° | 0.027 |
| 4 | O1-S2-C4-C5 -177°; S2-C4-C5-C6 51°; O1-S2-C13-C14 120° | 0.055 |